Bonds broken and formed, calculated (isolated molecules, 298.15 K, bond dissociation enthalpies in kcal/mol, ±0.5 kcal/mol):

COC(CC(=O)O)=NCS + C -> CC + O=C(O)CC(O)=NCS
Broken: C-O in COC(CC(=O)O)=NCS 72.6, C-H in C 104.7
Formed: C-C in CC 90.0, O-H in O=C(O)CC(O)=NCS 96.1
ΔH = 177.3 - 186.1 = -8.8 kcal/mol